Bonds broken and formed (calculated, gas phase, 298.15 K, bond dissociation enthalpies in kJ/mol, machine-learned potential, ±2 kJ/mol):

Cc1nc(N(C)C)co1 + hydrogen peroxide (OO) -> methanol (CO) + CN(C)c1coc(O)n1
Broken: C-C in Cc1nc(N(C)C)co1 473.3, O-O in hydrogen peroxide (OO) 209.5
Formed: C-O in methanol (CO) 384.1, C-O in CN(C)c1coc(O)n1 508.8
ΔH = 682.8 - 892.9 = -210.1 kJ/mol